# Conformers of COP(=O)(/C=C\C1CC1)OC, computed (isolated molecules, atoms numbered as in the SMILES, hydrogens last, ±0.1 kcal/mol)

conformer: shape, ΔE (kcal/mol)
- 1: C1-O2-P3-O4 43°; O2-P3-C5-C6 122°; C5-C6-C7-C8 -147°; O2-P3-O10-C11 -74°, 0.00
- 2: C1-O2-P3-O4 49°; O2-P3-C5-C6 -138°; C5-C6-C7-C8 147°; O2-P3-O10-C11 170°, 0.00
- 3: C1-O2-P3-O4 -49°; O2-P3-C5-C6 -62°; C5-C6-C7-C8 147°; O2-P3-O10-C11 -170°, 1.41
- 4: C1-O2-P3-O4 45°; O2-P3-C5-C6 -24°; C5-C6-C7-C8 -45°; O2-P3-O10-C11 -77°, 5.03